Geometry (computed, gas phase, Å, at the energy minimum):

OCc1noc(Br)n1, C3H3BrN2O2

Rotational constants (GHz): 4.284, 0.658, 0.582

11
OCc1noc(Br)n1 C3H3BrN2O2
O -0.562 1.515 1.578
C -0.119 0.178 1.529
C 0.258 -0.211 0.139
N 1.391 -0.768 -0.172
O 1.292 -0.949 -1.567
C 0.103 -0.458 -1.901
Br -0.357 -0.513 -3.685
N -0.596 0.009 -0.923
H -1.275 1.612 0.940
H -0.886 -0.512 1.891
H 0.752 0.097 2.173

C=Cc1nccc(OC)n1, C7H8N2O

Rotational constants (GHz): 1.939, 1.245, 0.762

18
C=Cc1nccc(OC)n1 C7H8N2O
C -1.580 -0.181 -2.459
C -2.018 0.281 -1.287
C -1.189 0.356 -0.077
N -1.777 0.851 1.008
C -1.012 0.914 2.113
C 0.297 0.501 2.145
C 0.805 -0.000 0.938
O 2.077 -0.410 0.933
C 2.578 -0.905 -0.310
N 0.085 -0.076 -0.161
H -2.233 -0.216 -3.319
H -0.563 -0.529 -2.570
H -3.032 0.633 -1.160
H -1.487 1.316 2.998
H 0.909 0.552 3.031
H 2.010 -1.773 -0.633
H 2.522 -0.138 -1.078
H 3.609 -1.175 -0.112

FCCc1ccc(C(F)(F)F)cc1, C9H8F4

Rotational constants (GHz): 2.389, 0.309, 0.298

21
FCCc1ccc(C(F)(F)F)cc1 C9H8F4
F -4.315 0.413 0.923
C -2.982 0.034 0.885
C -2.247 0.856 -0.155
C -0.799 0.455 -0.205
C 0.136 1.066 0.630
C 1.467 0.672 0.617
C 1.875 -0.344 -0.239
C 3.306 -0.791 -0.235
F 3.679 -1.285 -1.420
F 4.140 0.212 0.061
F 3.523 -1.755 0.672
C 0.956 -0.969 -1.074
C -0.374 -0.567 -1.052
H -2.561 0.192 1.879
H -2.943 -1.029 0.647
H -2.343 1.911 0.099
H -2.720 0.701 -1.125
H -0.178 1.867 1.287
H 2.187 1.161 1.258
H 1.279 -1.753 -1.742
H -1.087 -1.046 -1.711

COC(=O)c1nnoc1N(C)CC=O, C7H9N3O4

Rotational constants (GHz): 0.988, 0.626, 0.431

23
COC(=O)c1nnoc1N(C)CC=O C7H9N3O4
C -3.537 -1.675 -0.421
O -2.889 -0.415 -0.216
C -1.557 -0.462 -0.289
O -0.945 -1.486 -0.522
C -0.967 0.847 -0.045
N -1.763 1.917 0.288
N -1.125 2.940 0.540
O 0.325 2.588 0.374
C 0.350 1.317 0.011
N 1.566 0.809 -0.259
C 2.730 1.557 0.210
C 1.743 -0.610 -0.465
C 1.476 -1.426 0.781
O 1.290 -0.929 1.863
H -4.596 -1.467 -0.332
H -3.302 -2.067 -1.407
H -3.220 -2.390 0.334
H 2.621 2.606 -0.041
H 2.854 1.455 1.289
H 3.607 1.163 -0.295
H 1.094 -0.974 -1.256
H 2.775 -0.780 -0.776
H 1.473 -2.518 0.634

C1CCC[C@]23CSCC[C@H]2COC[C@@H]3CC1, C14H24OS

Rotational constants (GHz): 0.687, 0.419, 0.312

40
C1CCC[C@]23CSCC[C@H]2COC[C@@H]3CC1 C14H24OS
C 1.946 0.151 -2.687
C 2.488 -1.060 -1.923
C 1.913 -1.225 -0.520
C 0.380 -1.185 -0.484
C -0.202 -0.196 0.536
C 0.157 -0.664 1.958
S -0.512 -2.279 2.421
C -2.252 -1.924 2.097
C -2.479 -1.416 0.680
C -1.737 -0.117 0.347
C -2.354 1.052 1.108
O -1.749 2.284 0.773
C -0.384 2.258 1.140
C 0.400 1.227 0.331
C 0.494 1.692 -1.137
C 1.821 1.453 -1.886
H 2.607 0.326 -3.538
H 0.970 -0.081 -3.119
H 3.574 -0.972 -1.843
H 2.295 -1.961 -2.511
H 2.275 -2.160 -0.089
H 2.324 -0.434 0.108
H -0.004 -2.179 -0.263
H -0.009 -0.919 -1.468
H -0.158 0.060 2.708
H 1.240 -0.766 2.046
H -2.778 -2.865 2.252
H -2.619 -1.218 2.843
H -3.550 -1.245 0.535
H -2.189 -2.198 -0.022
H -1.912 0.092 -0.713
H -2.285 0.901 2.193
H -3.409 1.143 0.850
H 0.007 3.256 0.950
H -0.303 2.065 2.216
H 1.413 1.232 0.749
H 0.322 2.770 -1.132
H -0.329 1.278 -1.724
H 1.929 2.276 -2.594
H 2.660 1.549 -1.189

C1CCC[C@]23CSCC[C@@H]2COC[C@H]3CC1, C14H24OS

Rotational constants (GHz): 0.615, 0.457, 0.335

40
C1CCC[C@]23CSCC[C@@H]2COC[C@H]3CC1 C14H24OS
C -2.757 1.395 -0.568
C -2.893 -0.134 -0.430
C -1.843 -1.021 -1.114
C -0.543 -1.368 -0.384
C 0.433 -0.217 -0.089
C 0.684 0.625 -1.347
S 1.317 -0.319 -2.755
C 2.814 -0.947 -1.967
C 2.522 -1.662 -0.658
C 1.819 -0.757 0.352
C 1.768 -1.445 1.704
O 1.123 -0.667 2.706
C 0.800 0.645 2.292
C -0.153 0.632 1.103
C -0.640 2.057 0.806
C -2.149 2.162 0.606
H -3.761 1.797 -0.708
H -2.221 1.635 -1.491
H -2.987 -0.406 0.625
H -3.848 -0.403 -0.884
H -2.324 -1.980 -1.321
H -1.610 -0.603 -2.097
H -0.788 -1.856 0.564
H -0.045 -2.115 -1.001
H -0.226 1.095 -1.711
H 1.398 1.423 -1.128
H 3.497 -0.111 -1.796
H 3.279 -1.616 -2.689
H 3.471 -1.988 -0.221
H 1.937 -2.563 -0.848
H 2.465 0.122 0.462
H 1.232 -2.395 1.628
H 2.788 -1.666 2.033
H 0.303 1.103 3.145
H 1.701 1.236 2.084
H -1.015 0.074 1.473
H -0.379 2.692 1.659
H -0.123 2.495 -0.047
H -2.401 3.219 0.485
H -2.645 1.834 1.525